Bond lengths and angles, computed (isolated molecules, atoms numbered as in the SMILES, hydrogens last)

CS(=O)(=O)[C@@H]1O[C@H]1CCl:

bond: length (Å)
- C1-S2: 1.761
- S2=O3: 1.432
- S2=O4: 1.432
- S2-C5: 1.778
- C5-O6: 1.420
- O6-C7: 1.427
- C7-C8: 1.499
- C8-Cl9: 1.774
- C7-C5: 1.459

angle: value (degrees)
- C1-S2-O3: 109.4
- C1-S2-O4: 108.1
- C1-S2-C5: 102.2
- O3-S2-O4: 120.8
- O3-S2-C5: 106.4
- O4-S2-C5: 108.3
- S2-C5-O6: 114.8
- S2-C5-C7: 117.8
- O6-C5-C7: 59.4
- C5-O6-C7: 61.7
- O6-C7-C8: 117.8
- O6-C7-C5: 58.9
- C8-C7-C5: 123.4
- C7-C8-Cl9: 113.7

CS(=O)(=O)[C@@H]1O[C@@H]1O:

bond: length (Å)
- C1-S2: 1.759
- S2=O3: 1.440
- S2=O4: 1.430
- S2-C5: 1.776
- C5-O6: 1.426
- O6-C7: 1.429
- C7-O8: 1.348
- C7-C5: 1.474

angle: value (degrees)
- C1-S2-O3: 107.5
- C1-S2-O4: 109.7
- C1-S2-C5: 102.6
- O3-S2-O4: 120.2
- O3-S2-C5: 108.3
- O4-S2-C5: 107.1
- S2-C5-O6: 114.8
- S2-C5-C7: 120.6
- O6-C5-C7: 59.0
- C5-O6-C7: 62.2
- O6-C7-O8: 119.4
- O6-C7-C5: 58.8
- O8-C7-C5: 125.6

CS(=O)(=O)[C@@H]1O[C@H]1O:

bond: length (Å)
- C1-S2: 1.761
- S2=O3: 1.432
- S2=O4: 1.431
- S2-C5: 1.779
- C5-O6: 1.426
- O6-C7: 1.425
- C7-O8: 1.365
- C7-C5: 1.454

angle: value (degrees)
- C1-S2-O3: 108.1
- C1-S2-O4: 109.4
- C1-S2-C5: 102.1
- O3-S2-O4: 120.9
- O3-S2-C5: 107.9
- O4-S2-C5: 106.8
- S2-C5-O6: 114.8
- S2-C5-C7: 118.8
- O6-C5-C7: 59.3
- C5-O6-C7: 61.3
- O6-C7-O8: 116.9
- O6-C7-C5: 59.4
- O8-C7-C5: 117.0

CS(=O)(=O)[C@@H]1O[C@@H]1c1ccc(F)cc1:

bond: length (Å)
- C1-S2: 1.762
- S2=O3: 1.432
- S2=O4: 1.434
- S2-C5: 1.789
- C5-O6: 1.414
- O6-C7: 1.442
- C7-C8: 1.487
- C8:C9: 1.393
- C9:C10: 1.389
- C10:C11: 1.384
- C11-F12: 1.341
- C11:C13: 1.383
- C13:C14: 1.390
- C7-C5: 1.463
- C14:C8: 1.393

angle: value (degrees)
- C1-S2-O3: 107.7
- C1-S2-O4: 109.7
- C1-S2-C5: 106.3
- O3-S2-O4: 120.0
- O3-S2-C5: 105.5
- O4-S2-C5: 106.8
- S2-C5-O6: 118.7
- S2-C5-C7: 125.4
- O6-C5-C7: 60.1
- C5-O6-C7: 61.6
- O6-C7-C8: 117.1
- O6-C7-C5: 58.2
- C8-C7-C5: 124.1
- C7-C8-C9: 119.7

CS(=O)(=O)[C@@H]1O[C@H]1c1ccc(F)cc1:

bond: length (Å)
- C1-S2: 1.762
- S2=O3: 1.432
- S2=O4: 1.432
- S2-C5: 1.779
- C5-O6: 1.414
- O6-C7: 1.436
- C7-C8: 1.482
- C8:C9: 1.394
- C9:C10: 1.388
- C10:C11: 1.384
- C11-F12: 1.341
- C11:C13: 1.383
- C13:C14: 1.390
- C7-C5: 1.468
- C14:C8: 1.392

angle: value (degrees)
- C1-S2-O3: 108.1
- C1-S2-O4: 109.4
- C1-S2-C5: 102.2
- O3-S2-O4: 120.9
- O3-S2-C5: 108.1
- O4-S2-C5: 106.5
- S2-C5-O6: 114.8
- S2-C5-C7: 118.5
- O6-C5-C7: 59.7
- C5-O6-C7: 62.0
- O6-C7-C8: 117.0
- O6-C7-C5: 58.3
- C8-C7-C5: 121.1
- C7-C8-C9: 121.1

CS(=O)(=O)[C@@H]1O[C@@H]1c1ccc([N+](=O)[O-])cc1:

bond: length (Å)
- C1-S2: 1.763
- S2=O3: 1.429
- S2=O4: 1.432
- S2-C5: 1.781
- C5-O6: 1.415
- O6-C7: 1.430
- C7-C8: 1.487
- C8:C9: 1.391
- C9:C10: 1.387
- C10:C11: 1.386
- C11-N12: 1.469
- N12=O13: 1.222
- N12-O14: 1.222
- C11:C15: 1.386
- C15:C16: 1.387
- C7-C5: 1.471
- C16:C8: 1.393

angle: value (degrees)
- C1-S2-O3: 108.1
- C1-S2-O4: 109.1
- C1-S2-C5: 101.7
- O3-S2-O4: 121.1
- O3-S2-C5: 110.0
- O4-S2-C5: 105.1
- S2-C5-O6: 117.8
- S2-C5-C7: 122.6
- O6-C5-C7: 59.4
- C5-O6-C7: 62.3
- O6-C7-C8: 118.2
- O6-C7-C5: 58.4
- C8-C7-C5: 125.6
- C7-C8-C9: 120.8